One bond to hydrogen stretched or pressed, computed positions (Å) and forces (kcal/mol/Å, ±0.2). Atoms in the order of the SMILES, hydrogens last

molecule,bond,relaxed length (Å),length (Å),"force on H, away from its neighbour (kcal/mol/Å)",energy above the relaxed shape (kcal/mol)
N#CCC(=O)CC(=O)S,S9–H14,1.339,1.741,-90.5,25.8
CC#C[C@@H]1CC[C@H](SC)C1,C10–H24,1.090,1.198,-60.1,3.6

N#CCC(=O)CC(=O)S

atom x y z Fx Fy Fz
N1 0.372 -2.419 -1.265 0.0 -0.1 0.0
C2 0.049 -1.333 -1.494 -0.1 0.6 -0.1
C3 -0.386 0.043 -1.710 -0.1 -0.5 -0.3
C4 -1.077 0.655 -0.492 0.0 0.3 0.0
O5 -1.909 1.512 -0.644 0.5 -0.7 0.5
C6 -0.672 0.162 0.882 -1.4 -0.4 1.4
C7 0.816 0.330 1.123 5.9 0.7 1.4
O8 1.535 0.962 0.392 -1.1 0.8 -1.8
S9 1.375 -0.476 2.600 81.6 28.4 -8.7
H10 0.488 0.659 -1.922 0.2 0.1 0.1
H11 -1.069 0.102 -2.554 0.1 -0.1 0.1
H12 -1.221 0.735 1.629 0.1 -0.2 -0.4
H13 -0.933 -0.892 0.993 -0.4 -0.1 -0.2
H14 3.011 0.091 2.421 -85.4 -28.9 8.1

CC#C[C@@H]1CC[C@H](SC)C1

atom x y z Fx Fy Fz
C1 -3.205 0.089 1.323 -0.2 -0.2 0.2
C2 -2.108 -0.421 0.506 -0.8 0.4 0.4
C3 -1.202 -0.837 -0.173 1.3 0.1 -0.8
C4 -0.064 -1.297 -0.974 0.6 -0.8 -1.6
C5 1.037 -1.881 -0.072 -0.2 -0.2 -0.1
C6 1.714 -0.634 0.484 0.5 0.0 -0.4
C7 1.811 0.295 -0.735 1.2 -0.5 -1.0
S8 1.926 2.059 -0.357 -0.3 -0.1 -0.3
C9 0.347 2.363 0.453 0.1 0.3 0.5
C10 0.647 -0.114 -1.672 19.9 -16.8 -47.8
H11 -2.982 1.092 1.682 0.1 0.3 0.1
H12 -4.129 0.134 0.748 0.1 -0.1 0.0
H13 -3.375 -0.549 2.188 0.0 0.0 -0.2
H14 -0.419 -2.028 -1.701 0.0 0.1 0.3
H15 1.738 -2.449 -0.689 -0.1 0.2 -0.1
H16 0.640 -2.542 0.695 0.0 -0.1 0.1
H17 2.690 -0.821 0.928 -0.1 0.0 -0.2
H18 1.076 -0.191 1.248 -0.4 0.1 0.4
H19 2.757 0.108 -1.243 0.0 0.1 0.3
H20 0.316 3.432 0.653 -0.2 -0.3 -0.2
H21 0.266 1.825 1.395 0.0 0.1 0.0
H22 -0.489 2.095 -0.189 0.1 0.1 0.0
H23 -0.039 0.709 -1.863 0.9 -0.7 -2.3
H24 1.084 -0.468 -2.730 -22.4 18.1 52.8